Enthalpies of isomers of C14H22N6O2, computed (isolated molecules, 298.15 K, ±1.3 kJ/mol)

isomer: ΔH relative to the lowest isomer listed (kJ/mol)
N#Cn1nnc(OCCCO[C@]23CCCC[C@@H]2CNCC3)n1: 0
N#Cn1nnc(OCCCO[C@]23CCCC[C@H]2CNCC3)n1: 13